Calculated positions (pm) and forces (nN, ±0.014), a distorted molecule. Atoms in the order of the SMILES, hydrogens last

CC(=O)OC[C@@H](O)[C@H]1CO1

Energy above the relaxed shape: 55 zJ

20
positions, forces
C -138.5 243.6 -44.2 -1.570 -0.585 1.732
C -132.5 109.1 22.6 -1.598 1.023 -3.091
O -206.2 17.2 -2.1 -1.339 -1.116 -0.298
O -33.1 101.5 102.1 3.844 -1.672 4.120
C -7.8 -31.2 167.3 0.905 2.233 -2.835
C 48.5 -132.8 68.9 2.897 0.760 2.156
O -44.9 -207.1 4.2 -0.232 -2.061 -0.543
C 149.4 -68.1 -22.5 -1.536 0.002 -2.852
C 162.1 -118.9 -160.5 1.064 1.800 1.088
O 89.3 2.2 -137.2 0.694 -0.456 1.250
H -236.7 257.3 -85.1 -0.609 0.133 -0.426
H -65.8 249.2 -120.1 1.463 -0.139 -1.461
H -118.3 319.3 28.9 0.205 0.757 0.447
H 61.6 -7.5 244.7 0.775 0.318 0.604
H -97.5 -66.2 207.1 -2.447 -0.836 1.130
H 109.8 -200.8 130.7 -0.435 -0.066 -0.062
H -115.2 -147.9 -17.3 -1.763 1.067 -0.679
H 232.0 -16.3 22.5 0.377 0.297 0.246
H 256.9 -102.2 -210.4 -0.104 -0.300 -0.156
H 101.6 -200.2 -190.6 -0.594 -1.165 -0.373

Bond to hydrogen, length, relaxed length, force on H away from its neighbour:
C1–H11 107.3 108.4 0.737
C1–H12 105.2 109.0 2.057
C1–H13 107.2 108.6 0.878
C5–H14 106.6 108.7 1.014
C5–H15 104.2 109.0 2.819
C6–H16 110.5 109.4 -0.235
O7–H17 94.4 96.7 2.137
C8–H18 107.4 108.7 0.536
C9–H19 108.4 108.2 -0.065
C9–H20 105.7 108.0 1.342